# Reaction thermochemistry (computed, isolated molecules, 298.15 K, machine-learned potential, ±0.9 kcal/mol)

reaction	type	heat of reaction (kcal/mol)	Gibbs energy of reaction (kcal/mol)	log10 K
COc1ccc(CC(CC#N)N=O)cc1[N+](=O)[O-] + O (water) -> COc1ccc(CC(CC#N)N=O)cc1 + O[N+](=O)[O-] (nitric acid)	reverse of the nitration of the aromatic ring with nitric acid	24.4	22.7	-16.7
COc1ccc(CC(CC#N)N=O)cc1Cl + Cl (hydrogen chloride) -> COc1ccc(CC(CC#N)N=O)cc1 + ClCl (chlorine)	reverse of the chlorination of the aromatic ring	27.6	26.7	-19.6
CCC#N + COc1ccc(CCN=O)cc1 -> COc1ccc(CC(CC#N)N=O)cc1 + C (methane)	reverse of the exchange of groups with methane	-4.3	-1.6	1.2
COc1ccc(CC(CC(N)=O)N=O)cc1 -> COc1ccc(CC(CC#N)N=O)cc1 + O (water)	reverse of the addition of water to the C≡N bond	19.3	7.9	-5.8
COc1ccc(CC(CC#N)N=O)c([N+](=O)[O-])c1 + O (water) -> COc1ccc(CC(CC#N)N=O)cc1 + O[N+](=O)[O-] (nitric acid)	reverse of the nitration of the aromatic ring with nitric acid	28.5	26.3	-19.3
COc1ccc(CC(CC#N)N=O)c(Cl)c1 + Cl (hydrogen chloride) -> COc1ccc(CC(CC#N)N=O)cc1 + ClCl (chlorine)	reverse of the chlorination of the aromatic ring	29.2	28.0	-20.5
COc1ccc(CC(Cl)(CC#N)N=O)cc1 + Cl (hydrogen chloride) -> COc1ccc(CC(CC#N)N=O)cc1 + ClCl (chlorine)	reverse of the chlorination of a saturated carbon	29.8	28.5	-20.9
C#N (hydrogen cyanide) + CCC(Cc1ccc(OC)cc1)N=O -> COc1ccc(CC(CC#N)N=O)cc1 + C (methane)	reverse of the exchange of groups with methane	-8.5	-7.8	5.7